Geometry, calculated (isolated molecules, Å, at the energy minimum)

33
C8H16N6O2S
H 1.4255 -1.5372 1.3282
H -1.5518 -3.4571 0.8779
O 2.6603 1.5056 1.4479
C -2.0047 -0.2051 1.0249
H 0.9503 1.4945 -2.5962
N -2.3194 1.9831 1.1709
H 2.4198 0.6406 -3.0738
H 0.4834 2.6231 0.7895
C -1.7742 -2.5417 1.4215
C 1.3666 0.5194 -2.8336
O 3.1854 1.9909 -0.9370
C -0.2348 -1.3975 -0.1013
C 0.9212 -0.7925 0.7188
H 2.8534 -0.6382 -0.3106
N -2.7427 -0.0384 2.1106
N -0.2281 -0.5771 -1.3042
H -1.1603 -2.4953 2.3254
C 1.8661 -0.1760 -0.3299
C 1.1773 -0.4519 -1.6868
H -0.0102 -2.4470 -0.3261
C -2.9063 1.3144 2.1417
H 0.8516 0.1347 -3.7140
N -1.5428 -1.4104 0.5315
N -1.7574 0.9790 0.4428
H 1.0360 3.1555 -0.7043
H -3.4690 1.8150 2.9099
H -2.8158 -2.5449 1.7238
H -0.7854 -0.9976 -2.0379
H 1.5725 -1.4286 -2.0044
H 0.5344 -0.0309 1.3943
N 0.8890 2.3591 -0.0998
S 2.2904 1.5119 0.0684
H -1.1802 1.1404 -0.3682

Structure: C[C@@H]1N[C@H](N(C)c2ncn[nH]2)C[C@@H]1S(N)(=O)=O